Reaction energies, computed (isolated molecules, 298.15 K, machine-learned potential, ±0.6 kcal/mol)

{"reaction": "COC1CCCC(O)N1 = COC1CCCC(=O)N1 + hydrogen ([H][H])", "type": "loss of hydrogen from the alcohol", "delta_h_kcal_per_mol": 3.3}
{"reaction": "COC1CCCC(O)N1 + chlorine (ClCl) = COC1NC(O)CCC1Cl + hydrogen chloride (Cl)", "type": "chlorination of a saturated carbon", "delta_h_kcal_per_mol": -29.0}
{"reaction": "COC1CCCC(O)N1 = COC1CCC=CN1 + water (O)", "type": "loss of water", "delta_h_kcal_per_mol": 12.8}
{"reaction": "COC1CCCC(O)N1 + chlorine (ClCl) = COC1CC(Cl)CC(O)N1 + hydrogen chloride (Cl)", "type": "chlorination of a saturated carbon", "delta_h_kcal_per_mol": -30.5}